## Isomers of C6H7F3O2 (computed, isolated molecules, 298.15 K, ±0.9 kJ/mol)

isomer: relative enthalpy (kJ/mol)
O=C(/C=C/[C@@H](O)CF)C(F)F: 0.0
O=C(/C=C\[C@@H](O)CF)C(F)F: 4.7